# Conformers (calculated, isolated molecules, atoms numbered as in the SMILES, hydrogens last, ±0.4 kJ/mol)

## C#CCC(=C)/C=C\c1ccncc1

conformer: shape | relative energy (kJ/mol)
1: C2-C3-C4-C5 -118°; C3-C4-C6-C7 -132°; C6-C7-C8-C9 43° | 0.0
2: C2-C3-C4-C5 -7°; C3-C4-C6-C7 9°; C6-C7-C8-C9 69° | 0.6
3: C2-C3-C4-C5 0°; C3-C4-C6-C7 -134°; C6-C7-C8-C9 -142° | 1.1
4: C2-C3-C4-C5 -122°; C3-C4-C6-C7 26°; C6-C7-C8-C9 -130° | 2.5
5: C2-C3-C4-C5 -120°; C3-C4-C6-C7 137°; C6-C7-C8-C9 -45° | 2.7

## C#CC/C=C/C(=C)C

1: C2-C3-C4-C5 0°; C4-C5-C6-C7 -180° | 0.0
2: C2-C3-C4-C5 124°; C4-C5-C6-C7 180° | 2.0
3: C2-C3-C4-C5 -1°; C4-C5-C6-C7 -40° | 12.1
4: C2-C3-C4-C5 124°; C4-C5-C6-C7 -38° | 14.5
5: C2-C3-C4-C5 -123°; C4-C5-C6-C7 -38° | 14.5

## C#CC/C=C\C(=C)C(C)(C)C

1: C2-C3-C4-C5 106°; C4-C5-C6-C7 -50°; C5-C6-C8-C9 -58° | 0.0
2: C2-C3-C4-C5 -108°; C4-C5-C6-C7 53°; C5-C6-C8-C9 -59° | 0.1
3: C2-C3-C4-C5 -127°; C4-C5-C6-C7 -60°; C5-C6-C8-C9 -62° | 0.9
4: C2-C3-C4-C5 -124°; C4-C5-C6-C7 -63°; C5-C6-C8-C9 179° | 1.1

## C#CC/C=C\C(=C)C1CCC1

1: C2-C3-C4-C5 104°; C4-C5-C6-C7 -46°; C5-C6-C8-C9 -64° | 0.0
2: C2-C3-C4-C5 -133°; C4-C5-C6-C7 -50°; C5-C6-C8-C9 -64° | 0.9
3: C2-C3-C4-C5 133°; C4-C5-C6-C7 53°; C5-C6-C8-C9 77° | 5.6
4: C2-C3-C4-C5 -129°; C4-C5-C6-C7 -56°; C5-C6-C8-C9 -175° | 5.6
5: C2-C3-C4-C5 129°; C4-C5-C6-C7 57°; C5-C6-C8-C9 -47° | 6.8

## C#CC/C=C\C(=C)[C@H]1CO1

1: C2-C3-C4-C5 100°; C4-C5-C6-C7 166°; C5-C6-C8-C9 113° | 0.0
2: C2-C3-C4-C5 -103°; C4-C5-C6-C7 44°; C5-C6-C8-C9 113° | 1.2
3: C2-C3-C4-C5 -139°; C4-C5-C6-C7 166°; C5-C6-C8-C9 111° | 2.3

## C#CC/C=C/C(=C)CC=C

1: C2-C3-C4-C5 -1°; C4-C5-C6-C7 178°; C5-C6-C8-C9 -172°; C6-C8-C9-C10 -117° | 0.0
2: C2-C3-C4-C5 2°; C4-C5-C6-C7 -178°; C5-C6-C8-C9 -76°; C6-C8-C9-C10 -7° | 0.5
3: C2-C3-C4-C5 0°; C4-C5-C6-C7 177°; C5-C6-C8-C9 -75°; C6-C8-C9-C10 -124° | 1.9
4: C2-C3-C4-C5 -121°; C4-C5-C6-C7 -178°; C5-C6-C8-C9 173°; C6-C8-C9-C10 117° | 2.0
5: C2-C3-C4-C5 123°; C4-C5-C6-C7 178°; C5-C6-C8-C9 -72°; C6-C8-C9-C10 130° | 2.3